**Binding of pairs of molecules, computed (gas phase, best geometry found, against the relaxed molecules far apart, from a machine-learned potential, ±0.1 kcal/mol)**

pair,binding energy (kcal/mol),closest contact
C=CCSSC with CS,3.8,H···H 2.88 Å
CNC with CSSC,4.3,H···H 2.43 Å
C/N=C/[SiH3] with CSC,4.8,N···H 2.52 Å
CBCN with Cc1ccccc1,5.4,H···C 2.79 Å
Oc1ccccc1 with CSSC,5.8,H···S 2.48 Å
C[C@@H](F)B(O)O with CC(=O)O,8.9,H···O 1.83 Å